## Computed tautomers (isolated molecules, 298.15 K, machine-learned potential, ±0.7 kcal/mol)

| tautomer A | tautomer B | ΔH (A to B) (kcal/mol) | ΔG (A to B) (kcal/mol) | B at equilibrium (%) |
| --- | --- | --- | --- | --- |
| CC(C)C1CC(c2ccccc2)CC=C1O | CC(C)C1CC(c2ccccc2)CCC1=O | -9.8 | -9.7 | >99 |
| CC(C)C1=C(O)CCC(c2ccccc2)C1 | CC(C)C1CC(c2ccccc2)CCC1=O | -8.9 | -8.6 | >99 |
| C=C(O)Oc1ccc(C(=O)OC)cc1 | COC(=O)c1ccc(OC(C)=O)cc1 | -24.5 | -24.9 | >99 |